Distorted molecules: calculated positions (Å), displacements from the relaxed shape (Å), forces (eV/Å, ±0.009) and work on the way back, half of force times distance (eV); atoms in the order of the SMILES, hydrogens last

O=[N+]([O-])c1ccc(/C=C/[C@H](O)B(O)O)cc1

atom x y z dx dy dz Fx Fy Fz work
O1 4.701 -1.986 2.207 -0.013 0.002 -0.019 -0.278 0.115 0.156 0.000
N2 3.775 -1.572 2.905 -0.002 0.022 -0.001 0.713 -0.314 -1.019 0.004
O3 3.817 -1.521 4.114 0.050 0.044 -0.014 -0.334 0.149 0.633 0.010
C4 2.567 -1.116 2.199 -0.011 0.008 -0.006 -0.181 0.043 1.035 0.002
C5 1.483 -0.695 2.987 -0.007 0.005 0.040 -0.229 -0.013 -3.889 0.077
C6 0.356 -0.271 2.237 -0.006 -0.012 -0.033 0.462 0.124 1.858 0.033
C7 0.325 -0.241 0.845 0.012 0.001 -0.027 -0.631 -0.251 0.059 0.005
C8 -0.940 0.192 0.193 -0.026 -0.024 -0.023 1.641 0.507 5.025 0.085
C9 -1.200 0.107 -1.034 -0.001 -0.010 0.054 -1.565 -0.255 -6.560 0.175
C10 -2.484 0.629 -1.700 -0.028 -0.016 0.001 0.559 1.317 1.624 0.018
O11 -3.111 -0.360 -2.470 0.000 0.001 0.020 -0.170 0.524 -1.077 0.011
B12 -2.181 1.866 -2.704 0.001 0.004 -0.012 0.342 -0.108 2.764 0.017
O13 -1.626 3.009 -2.159 -0.018 0.023 0.040 -0.246 -0.600 -0.921 0.023
O14 -2.492 1.750 -3.972 0.027 -0.014 0.028 -0.455 0.106 -2.036 0.035
C15 1.434 -0.697 0.126 -0.008 -0.031 -0.032 0.497 0.228 0.457 0.013
C16 2.583 -1.131 0.816 0.008 -0.018 0.000 -1.482 0.523 -0.464 0.011
H17 1.539 -0.735 4.019 0.003 -0.017 -0.005 -0.049 0.055 1.722 0.005
H18 -0.494 0.086 2.830 0.005 0.012 -0.002 0.154 -0.159 -0.508 0.000
H19 -1.672 0.676 0.831 -0.021 0.002 -0.038 0.054 -0.130 0.232 0.005
H20 -0.514 -0.321 -1.790 -0.008 0.035 -0.016 -0.240 0.078 0.642 0.003
H21 -3.149 1.009 -0.849 -0.028 0.019 0.051 0.565 -0.458 -1.023 0.038
H22 -3.238 -1.122 -1.944 0.025 0.010 -0.004 -0.243 -1.146 0.724 0.010
H23 -1.479 3.645 -2.869 0.016 -0.016 0.003 0.008 0.036 0.276 0.000
H24 -2.955 0.933 -4.199 -0.033 0.027 -0.030 0.242 0.110 0.276 0.007
H25 1.398 -0.618 -0.958 -0.045 0.018 -0.036 0.287 -0.265 0.240 0.013
H26 3.441 -1.460 0.288 -0.008 -0.019 0.009 0.583 -0.212 -0.227 0.001

Sum of the work: 0.598 eV. Energy above the relaxed shape: 0.579 eV

CC(=O)C[C@H]1O[C@H]1C=O

atom x y z dx dy dz Fx Fy Fz work
C1 1.894 -1.705 0.499 -0.023 -0.010 0.001 1.194 0.712 -0.780 0.018
C2 0.831 -0.950 -0.227 0.015 -0.019 -0.043 -0.440 1.908 -3.372 -0.051
O3 0.898 -0.615 -1.474 0.046 0.046 -0.109 -0.266 -1.402 4.867 0.304
C4 -0.356 -0.486 0.665 -0.021 0.003 -0.031 2.546 0.043 0.071 0.028
C5 -1.451 0.016 -0.081 0.049 -0.007 0.014 -0.725 2.239 -1.053 0.033
O6 -2.191 1.093 0.415 0.032 -0.018 -0.051 -0.208 0.933 1.166 0.041
C7 -1.441 1.351 -0.745 0.039 -0.004 -0.024 -1.095 -1.183 -0.980 0.007
C8 -0.188 2.113 -0.626 0.058 -0.074 -0.001 -1.616 0.879 -0.974 0.079
O9 0.259 2.457 0.422 -0.039 -0.026 0.011 1.117 0.187 1.124 0.018
H10 2.231 -1.123 1.380 -0.030 0.027 0.003 -0.203 -0.162 -0.489 0.000
H11 2.771 -1.864 -0.195 0.031 -0.009 -0.005 -1.065 -0.193 0.926 0.018
H12 1.437 -2.597 0.896 -0.097 0.059 0.052 0.171 -0.589 -0.041 0.027
H13 -0.665 -1.224 1.352 -0.024 0.089 0.010 -0.275 -1.334 0.583 0.053
H14 -0.044 0.317 1.322 -0.076 0.009 -0.025 0.676 0.300 0.042 0.025
H15 -2.075 -0.643 -0.521 0.045 0.079 0.061 -1.694 -2.345 -1.554 0.178
H16 -2.097 1.457 -1.653 -0.027 -0.049 -0.036 1.134 0.050 0.789 0.031
H17 0.155 2.478 -1.593 -0.012 -0.021 0.005 0.750 -0.042 -0.325 0.005

Sum of the work: 0.813 eV. Energy above the relaxed shape: 0.818 eV

C=C[C@H](SC)S/C=C/Cc1ccccc1

atom x y z dx dy dz Fx Fy Fz work
C1 -1.314 0.448 2.441 0.035 0.002 -0.002 -2.616 1.377 0.340 0.045
C2 -1.184 1.714 2.012 0.018 0.002 -0.043 -1.187 -0.134 0.809 0.028
C3 0.083 2.238 1.473 0.023 -0.003 0.010 -0.417 0.407 -1.008 0.010
S4 0.528 3.710 2.359 -0.019 -0.029 0.015 0.991 0.744 0.023 0.020
C5 2.238 4.031 1.639 0.063 0.024 0.018 -2.863 0.385 -0.497 0.090
S6 -0.141 2.624 -0.345 0.029 -0.002 -0.036 0.061 -0.352 0.506 0.008
C7 -0.332 0.966 -0.899 0.003 -0.020 0.003 0.124 0.328 0.204 0.003
C8 -1.146 0.612 -1.890 -0.010 -0.033 0.022 -0.094 0.985 -0.664 0.023
C9 -1.195 -0.745 -2.513 0.035 -0.001 -0.025 -2.370 0.163 0.791 0.051
C10 -0.476 -1.742 -1.724 0.006 0.038 -0.028 1.487 -2.378 1.096 0.056
C11 -1.021 -2.298 -0.533 -0.003 -0.025 -0.028 -0.783 1.943 -1.428 0.003
C12 -0.339 -3.192 0.215 -0.021 0.008 -0.043 1.430 -1.484 1.563 0.055
C13 0.954 -3.638 -0.139 0.022 0.010 0.021 -1.727 1.921 -2.185 0.032
C14 1.488 -3.170 -1.354 0.014 -0.007 -0.011 0.045 -0.462 1.069 0.004
C15 0.804 -2.236 -2.111 0.035 -0.003 -0.006 -1.842 0.706 0.510 0.035
H16 -2.284 0.097 2.875 0.003 0.007 0.030 1.018 0.382 -0.502 0.005
H17 -0.561 -0.254 2.353 -0.024 0.011 -0.010 1.522 -1.232 -0.109 0.024
H18 -2.044 2.423 2.100 -0.018 0.010 -0.020 0.887 -0.629 -0.163 0.009
H19 0.850 1.496 1.570 -0.009 -0.005 0.026 0.545 -0.417 -0.094 0.003
H20 2.794 3.181 1.850 -0.031 0.024 0.034 1.249 -1.336 0.273 0.031
H21 2.076 4.179 0.570 -0.027 -0.006 0.018 0.370 0.056 0.195 0.003
H22 2.594 4.905 2.131 0.008 0.017 0.020 0.339 0.571 0.266 -0.009
H23 0.305 0.244 -0.410 0.010 -0.001 0.010 0.093 -0.136 0.020 -0.001
H24 -1.764 1.389 -2.364 0.002 -0.012 0.005 0.212 -0.364 0.262 -0.003
H25 -2.303 -1.018 -2.532 -0.017 0.002 0.013 1.250 0.149 -0.197 0.012
H26 -0.862 -0.713 -3.525 0.003 0.019 -0.007 0.297 0.055 -0.821 -0.004
H27 -1.980 -1.919 -0.172 0.004 -0.002 0.001 0.152 -0.193 -0.211 0.000
H28 -0.770 -3.560 1.153 -0.022 0.015 -0.024 0.089 0.140 -0.411 -0.005
H29 1.462 -4.322 0.436 -0.013 0.049 0.005 1.033 -1.380 1.203 0.038
H30 2.450 -3.544 -1.665 0.007 -0.038 0.011 0.107 0.087 -0.147 0.002
H31 1.185 -1.835 -3.016 -0.012 0.021 0.008 0.602 0.098 -0.693 0.005

Sum of the work: 0.574 eV. Energy above the relaxed shape: 0.573 eV

O=C(O)[C@H](NS)B(O)O

atom x y z dx dy dz Fx Fy Fz work
O1 0.452 0.955 -2.360 -0.134 0.209 -0.112 -1.359 -6.209 6.246 0.908
C2 0.312 0.019 -1.317 -0.130 0.011 -0.003 3.044 3.898 -5.009 0.169
O3 0.528 -1.348 -1.418 0.098 -0.006 0.021 -0.236 2.877 2.999 -0.011
C4 0.304 0.405 0.203 0.082 -0.031 0.088 -5.551 0.006 -6.265 0.503
N5 0.739 -0.496 1.056 -0.037 -0.033 -0.071 2.447 -4.797 3.531 0.091
S6 2.549 -0.622 1.242 0.077 -0.077 0.014 -1.472 -0.646 -1.677 0.044
B7 -1.279 0.692 0.397 0.046 0.009 -0.043 -5.344 1.404 1.213 0.143
O8 -2.218 1.221 -0.594 -0.056 0.153 -0.045 4.028 -1.534 0.953 0.252
O9 -1.905 0.554 1.724 -0.141 0.036 0.011 5.584 -1.156 -1.482 0.423
H10 0.339 -1.702 -2.232 -0.194 -0.178 0.150 -0.539 -0.801 -3.363 0.129
H11 0.514 1.390 0.126 -0.206 -0.012 -0.091 2.212 3.268 0.778 0.283
H12 0.219 -1.449 0.907 -0.173 -0.055 -0.126 1.874 2.236 0.470 0.253
H13 2.942 -1.057 -0.067 0.167 -0.018 -0.078 -0.673 0.535 1.544 0.121
H14 -3.096 1.364 -0.290 -0.040 0.144 -0.057 -0.758 0.026 0.817 0.006
H15 -0.997 0.231 2.199 0.043 0.000 -0.079 -3.258 0.894 -0.755 0.040

Sum of the work: 3.353 eV. Energy above the relaxed shape: 3.832 eV

C=C/C=C/C=C\C=C\c1ccncc1

atom x y z dx dy dz Fx Fy Fz work
C1 -2.724 -4.271 -3.035 0.059 0.041 0.061 -7.709 -11.720 -8.405 0.724
C2 -2.254 -3.377 -2.468 0.019 -0.107 -0.044 4.510 16.799 8.297 1.038
C3 -0.992 -3.252 -1.785 -0.013 0.038 -0.007 1.255 0.624 0.984 0.000
C4 -0.486 -2.186 -1.070 -0.020 0.059 0.026 1.275 -5.309 -1.187 0.185
C5 0.792 -2.291 -0.382 -0.033 -0.003 0.072 0.420 -2.961 -2.108 0.078
C6 1.407 -1.331 0.245 -0.003 -0.046 0.004 -1.410 4.491 1.397 0.098
C7 0.842 0.080 0.498 -0.012 0.053 0.029 -1.133 -4.666 -2.838 0.158
C8 1.540 0.970 1.117 0.031 -0.008 -0.046 1.958 1.315 2.656 0.036
C9 0.998 2.262 1.403 -0.032 -0.069 -0.030 1.969 3.615 1.641 0.181
C10 -0.201 2.800 1.063 0.029 -0.003 0.011 -2.023 -1.834 -1.733 0.036
C11 -0.552 4.119 1.327 0.034 0.010 -0.024 -0.166 2.607 1.291 0.005
N12 0.188 5.049 1.980 -0.017 0.074 -0.016 2.430 -2.867 -0.168 0.125
C13 1.549 4.495 2.372 0.144 -0.026 0.010 -5.986 2.839 -1.537 0.476
C14 1.865 3.257 2.111 0.010 0.026 0.002 0.410 -4.110 -1.133 0.053
H15 -3.693 -4.286 -3.547 0.061 -0.026 0.017 0.282 0.413 0.367 -0.006
H16 -2.258 -5.190 -3.176 -0.025 0.049 0.011 1.100 -1.575 0.037 0.052
H17 -2.841 -2.284 -2.372 0.004 0.068 -0.026 1.152 -2.851 -0.366 0.090
H18 -0.374 -4.112 -1.853 0.026 0.094 0.002 0.580 -0.901 0.143 0.035
H19 -1.042 -1.372 -1.141 0.013 -0.035 -0.113 -2.107 3.887 0.373 0.103
H20 1.451 -3.238 -0.549 0.084 -0.016 -0.003 -1.728 1.450 0.315 0.085
H21 2.337 -1.438 0.688 -0.051 0.030 0.016 1.703 -0.532 0.597 0.047
H22 -0.140 0.298 0.023 -0.019 0.051 -0.032 0.841 -0.030 0.580 0.018
H23 2.513 0.736 1.655 0.023 -0.005 0.093 -1.179 0.153 -1.048 0.063
H24 -0.971 2.174 0.494 -0.037 0.003 -0.037 1.133 0.955 0.890 0.036
H25 -1.565 4.494 1.047 -0.006 0.011 -0.015 0.908 -0.482 0.099 0.006
H26 2.115 5.222 2.840 0.074 -0.003 -0.043 1.201 0.985 0.863 -0.024
H27 2.838 2.928 2.431 -0.003 -0.003 -0.003 0.313 -0.294 -0.007 0.000

Sum of the work: 3.696 eV. Energy above the relaxed shape: 3.602 eV